## Computed tautomers (gas phase, 298.15 K, ±0.5 kcal/mol)

{"tautomer_a": "OCCCC(=S)OCC1CCC1", "tautomer_b": "OCCC=C(S)OCC1CCC1", "delta_h_a_to_b_kcal_per_mol": 14.9, "delta_g_a_to_b_kcal_per_mol": 13.2, "b_at_equilibrium": "<1"}
{"tautomer_a": "OCCCC(=S)OCCF", "tautomer_b": "OCCC=C(S)OCCF", "delta_h_a_to_b_kcal_per_mol": 14.4, "delta_g_a_to_b_kcal_per_mol": 14.0, "b_at_equilibrium": "<1"}
{"tautomer_a": "OCCCC(=S)OCOC(F)(F)F", "tautomer_b": "OCCC=C(S)OCOC(F)(F)F", "delta_h_a_to_b_kcal_per_mol": 12.0, "delta_g_a_to_b_kcal_per_mol": 11.4, "b_at_equilibrium": "<1"}